Geometry (calculated, isolated molecules, Å, at the energy minimum)

CSC/C=C\CBr, C5H9BrS

Rotational constants (GHz): 2.675, 0.636, 0.543

16
CSC/C=C\CBr
C 1.693 1.221 0.664
S 2.363 0.000 -0.476
C 0.811 -0.644 -1.158
C 0.008 -1.353 -0.119
C -1.182 -0.985 0.371
C -1.979 0.187 -0.065
Br -2.127 1.494 1.392
H 1.049 0.753 1.406
H 1.137 1.989 0.130
H 2.542 1.681 1.165
H 1.120 -1.339 -1.938
H 0.269 0.170 -1.634
H 0.476 -2.238 0.294
H -1.627 -1.587 1.153
H -1.546 0.729 -0.896
H -3.006 -0.077 -0.291

CSC/C=C/CC(=O)O, C6H10O2S

Rotational constants (GHz): 2.861, 0.595, 0.520

19
CSC/C=C/CC(=O)O
C 0.879 -0.576 2.427
S -0.332 0.648 2.951
C -1.597 0.366 1.680
C -1.114 0.777 0.332
C -0.800 -0.087 -0.632
C -0.238 0.314 -1.955
C 1.147 -0.240 -2.173
O 1.771 -0.909 -1.393
O 1.630 0.108 -3.383
H 0.485 -1.583 2.554
H 1.171 -0.421 1.390
H 1.748 -0.451 3.067
H -1.887 -0.685 1.691
H -2.453 0.961 1.998
H -0.956 1.840 0.178
H -0.928 -1.149 -0.458
H -0.857 -0.038 -2.783
H -0.182 1.399 -2.051
H 2.514 -0.277 -3.442

CSC/C=C/CC(C)=O, C7H12OS

Rotational constants (GHz): 2.834, 0.604, 0.525

21
CSC/C=C/CC(C)=O
C 2.231 -0.535 -1.855
S 1.670 -2.241 -1.979
C -0.122 -1.957 -1.918
C -0.547 -1.451 -0.582
C -0.918 -0.192 -0.354
C -1.244 0.348 0.998
C -0.266 1.417 1.459
C -0.610 2.117 2.748
O 0.725 1.695 0.822
H 1.847 -0.057 -0.956
H 1.926 0.031 -2.734
H 3.317 -0.565 -1.812
H -0.570 -2.925 -2.142
H -0.399 -1.259 -2.709
H -0.474 -2.150 0.245
H -0.949 0.510 -1.181
H -1.239 -0.450 1.745
H -2.247 0.785 1.029
H -0.892 1.398 3.516
H -1.470 2.767 2.581
H 0.233 2.714 3.081

CSC/C=C\CC(C)=O, C7H12OS

Rotational constants (GHz): 2.315, 0.729, 0.638

21
CSC/C=C\CC(C)=O
C 0.977 -0.462 2.194
S -0.549 -0.178 3.105
C -1.588 0.431 1.746
C -1.838 -0.632 0.729
C -1.339 -0.690 -0.508
C -0.459 0.323 -1.166
C 0.898 -0.231 -1.568
C 1.756 0.679 -2.410
O 1.267 -1.334 -1.236
H 1.394 0.480 1.838
H 0.813 -1.138 1.357
H 1.679 -0.916 2.888
H -2.519 0.734 2.224
H -1.128 1.323 1.323
H -2.449 -1.458 1.072
H -1.574 -1.560 -1.109
H -0.931 0.717 -2.071
H -0.275 1.191 -0.530
H 2.758 0.272 -2.493
H 1.316 0.768 -3.404
H 1.789 1.681 -1.982

CSC/C=C\CC(F)(F)F, C6H9F3S

Rotational constants (GHz): 2.147, 0.545, 0.492

19
CSC/C=C\CC(F)(F)F
C 0.111 1.780 1.698
S 1.731 2.094 0.982
C 1.630 1.020 -0.475
C 1.534 -0.421 -0.101
C 0.537 -1.266 -0.377
C -0.695 -0.960 -1.172
C -1.958 -1.282 -0.414
F -2.092 -0.527 0.683
F -1.992 -2.561 -0.020
F -3.041 -1.072 -1.172
H 0.053 2.371 2.609
H -0.681 2.094 1.021
H -0.011 0.728 1.944
H 2.559 1.208 -1.014
H 0.808 1.351 -1.107
H 2.368 -0.795 0.481
H 0.620 -2.285 -0.021
H -0.758 0.085 -1.464
H -0.724 -1.564 -2.080

CSC/C=C/CC1CC1, C8H14S

Rotational constants (GHz): 2.596, 0.613, 0.531

23
CSC/C=C/CC1CC1
C -2.377 -1.469 -0.769
S -2.594 -0.472 -2.251
C -0.854 -0.262 -2.723
C -0.092 0.522 -1.710
C 0.878 0.010 -0.951
C 1.590 0.753 0.136
C 1.374 0.110 1.486
C 1.417 0.959 2.722
C 0.105 0.402 2.231
H -3.368 -1.634 -0.354
H -1.929 -2.431 -1.013
H -1.761 -0.950 -0.038
H -0.891 0.251 -3.683
H -0.404 -1.244 -2.878
H -0.402 1.553 -1.566
H 1.160 -1.030 -1.097
H 2.662 0.794 -0.076
H 1.230 1.784 0.168
H 1.763 -0.895 1.582
H 1.592 2.016 2.590
H 1.840 0.537 3.621
H -0.590 1.088 1.769
H -0.351 -0.392 2.803